**Computed electron affinities of radicals (gas phase, 298.15 K, from a machine-learned potential, ±0.02 eV)**

radical: anion; electron affinity (eV)
CC(=O)c1cccc(CC[NH])c1: CC(=O)c1cccc(CC[NH-])c1; 1.283
CC(=O)c1cccc(CCC[NH])c1: CC(=O)c1cccc(CCC[NH-])c1; 1.309
CC(=O)c1cccc(C[CH]C(N)=O)c1: CC(=O)c1cccc(C[CH-]C(N)=O)c1; 1.947
[CH2]C(=O)c1cccc(CCC2CC2)c1: [CH2-]C(=O)c1cccc(CCC2CC2)c1; 2.065
[CH2]C(=O)c1cccc(CCN(C)C)c1: [CH2-]C(=O)c1cccc(CCN(C)C)c1; 2.085
[CH2]C(=O)c1cccc(CCCN)c1: [CH2-]C(=O)c1cccc(CCCN)c1; 2.114
[CH2]C(=O)c1cccc(CCCO)c1: [CH2-]C(=O)c1cccc(CCCO)c1; 2.115
[CH2]C(=O)c1cccc(CCN)c1: [CH2-]C(=O)c1cccc(CCN)c1; 2.117
[CH2]C(=O)c1cccc(CCC=O)c1: [CH2-]C(=O)c1cccc(CCC=O)c1; 2.176
[CH2]C(=O)c1cccc(CCS)c1: [CH2-]C(=O)c1cccc(CCS)c1; 2.185
[CH2]C(=O)c1cccc(CCF)c1: [CH2-]C(=O)c1cccc(CCF)c1; 2.206
[CH2]C(=O)c1cccc(CCBr)c1: [CH2-]C(=O)c1cccc(CCBr)c1; 2.246
[CH2]C(=O)c1cccc(CCC(F)(F)F)c1: [CH2-]C(=O)c1cccc(CCC(F)(F)F)c1; 2.250
CC(=O)c1cccc(C[CH]C=O)c1: CC(=O)c1cccc(C[CH-]C=O)c1; 2.285
CC(=O)c1cccc(C[CH]S(C)(=O)=O)c1: CC(=O)c1cccc(C[CH-]S(C)(=O)=O)c1; 2.318
[CH2]C(=O)c1cccc(CCC(N)=O)c1: [CH2-]C(=O)c1cccc(CCC(N)=O)c1; 2.415
CC(=O)c1cccc(CCC[O])c1: CC(=O)c1cccc(CCC[O-])c1; 2.416
[CH2]C(=O)c1cccc(CCS(C)(=O)=O)c1: [CH2-]C(=O)c1cccc(CCS(C)(=O)=O)c1; 2.426
CC(=O)c1cccc(CC[S])c1: CC(=O)c1cccc(CC[S-])c1; 2.441
[CH2]S(=O)(=O)CCc1cccc(C(C)=O)c1: [CH2-]S(=O)(=O)CCc1cccc(C(C)=O)c1; 2.494
CC(=O)c1cccc(CCC([NH])=O)c1: CC(=O)c1cccc(CCC([NH-])=O)c1; 3.128